Vibrations of CN([C@H]1O[C@@H]2CCCC[C@]2(S(N)(=O)=O)O1)[C@@H]1CCCO1, C12H22N2O5S, calculated (isolated molecules, harmonic)

Harmonic vibrations (cm^-1): 38, 57, 62, 71, 104, 112, 123, 144, 174, 189, 193, 207, 254, 273, 276, 284, 316, 345, 355, 368, 402, 416, 446, 456, 476, 525, 534, 563, 581, 597, 616, 655, 666, 725, 756, 784, 808, 821, 856, 864, 887, 899, 909, 930, 937, 950, 953, 977, 995, 1010, 1030, 1051, 1058, 1069, 1075, 1092, 1099, 1129, 1131, 1146, 1153, 1164, 1184, 1189, 1206, 1217, 1227, 1253, 1264, 1278, 1294, 1302, 1315, 1323, 1349, 1354, 1363, 1373, 1383, 1384, 1395, 1396, 1401, 1411, 1430, 1434, 1437, 1472, 1480, 1488, 1493, 1498, 1503, 1506, 1507, 1524, 1536, 1618, 3020, 3026, 3037, 3043, 3048, 3049, 3052, 3058, 3062, 3085, 3088, 3097, 3105, 3106, 3107, 3111, 3112, 3123, 3135, 3146, 3446, 3603
Zero-point energy: 225.3 kcal/mol
Entropy at 298.15 K (vibrations below 60 cm^-1 counted as 60): 580.0 J/(mol K)
Rotational constants (GHz): 0.540, 0.264, 0.218